Reaction thermochemistry, computed (isolated molecules, 298.15 K, ±0.03 eV):

| reaction | heat of reaction (eV) | Gibbs energy of reaction (eV) |
| --- | --- | --- |
| CN(C)CN=CCC=O + hydrogen, [H][H] → CN(C)CNCCC=O | -0.903 | -0.527 |
| CN(C)CN=CCC=O + water, O → CN(C)CN=CCC(O)O | -0.371 | 0.192 |
| CN(C)CN=CCC=O + methanol, CO → COC(O)CC=NCN(C)C | -0.576 | 0.001 |
| CN(C)CN=CCC=O + hydroxylamine, NO → CN(C)CN=CCC=NO + water, O | -0.565 | -0.491 |
| CN(C)CN=CCC=O + hydrogen peroxide, OO → CN(C)CN=CCC(=O)O + water, O | -3.901 | -3.816 |
| CN(C)CN=CCC=O + methane, C → CC=NCN(C)C + acetaldehyde, CC=O | 0.040 | -0.060 |
| CN(C)CN=CCC=O + chlorine, ClCl → CN(C)C(Cl)N=CCC=O + hydrogen chloride, Cl | -1.551 | -1.524 |
| CN(C)CN=CCC=O + hydrogen cyanide, C#N → CN(C)CN=CCC(O)C#N | -0.788 | -0.257 |
| CN(C)CN=CCN + methane, C → CC=NCN(C)C + methylamine, CN | 0.194 | 0.117 |
| CN(C)CN=CCN + chlorine, ClCl → CN(C)CN=CC(N)Cl + hydrogen chloride, Cl | -1.482 | -1.430 |
| CN(C)CN=CCN + hydrogen, [H][H] → CN(C)CNCCN | -0.930 | -0.527 |
| CN(C)CN=CCN + chlorine, ClCl → CN(CCl)CN=CCN + hydrogen chloride, Cl | -1.453 | -1.423 |
| CN(C)CN=CCN + methane, C → C=NCN(C)C + ethylamine, CCN | 0.375 | 0.306 |